**Computed bond strengths of COC(=O)c1ccc(C(C)=O)s1 (isolated molecules, 298.15 K, ±2 kJ/mol)**

bond	radicals formed	bond dissociation enthalpy (kJ/mol)
C-H	COC(=O)c1[c]cc(C(C)=O)s1 + [H]	489.7
C-H	COC(=O)c1c[c]c(C(C)=O)s1 + [H]	483.4
C-C	CO[C]=O + CC(=O)c1cc[c]s1	466.1
C-C	COC(=O)c1cc[c]s1 + C[C]=O	430.6
C-O	C[O] + CC(=O)c1ccc([C]=O)s1	419.1
C-H	[CH2]OC(=O)c1ccc(C(C)=O)s1 + [H]	416.1
C-H	[CH2]C(=O)c1ccc(C(=O)OC)s1 + [H]	404.2
C-O	[CH3] + CC(=O)c1ccc(C([O])=O)s1	374.0
C-C	COC(=O)c1ccc([C]=O)s1 + [CH3]	358.2